# Calculated enthalpies of isomers of C13H20N2O7S2 (isolated molecules, 298.15 K, machine-learned potential, ±1 kcal/mol)

{"isomer": "C#C[C@H]1C[C@](C)([C@@H](C)[N+](=O)[O-])[C@H](NO)S[C@@H]1S(=O)(=O)CC(=O)OC", "delta_h_relative_to_the_lowest_isomer_listed_kcal_per_mol": 110.0}
{"isomer": "CO[C@]1([C@](C)(O[C@@H](C)S(C)(=O)=O)c2cnco2)CO[C@@H](C(N)=O)S1", "delta_h_relative_to_the_lowest_isomer_listed_kcal_per_mol": 0.0}